Computed conformers (gas phase, atoms numbered as in the SMILES, hydrogens last, machine-learned potential, ±0.4 kJ/mol):

CC#C[C@H]1CCN=N1

| conformer | shape | energy above the lowest (kJ/mol) |
| --- | --- | --- |
| 1 | differs in other angles | 0.0 |
| 2 | differs in other angles | 0.0 |

C=C[C@H](S)OC/C=C/N

| conformer | shape | energy above the lowest (kJ/mol) |
| --- | --- | --- |
| 1 | C1-C2-C3-S4 -113°; C2-C3-S4-H14 72°; C2-C3-O5-C6 -168°; C3-O5-C6-C7 63°; O5-C6-C7-C8 -113° | 0.0 |
| 2 | C1-C2-C3-S4 114°; C2-C3-S4-H14 -51°; C2-C3-O5-C6 -84°; C3-O5-C6-C7 -71°; O5-C6-C7-C8 119° | 1.5 |
| 3 | C1-C2-C3-S4 -17°; C2-C3-S4-H14 -55°; C2-C3-O5-C6 -161°; C3-O5-C6-C7 -175°; O5-C6-C7-C8 -115° | 1.7 |
| 4 | C1-C2-C3-S4 -112°; C2-C3-S4-H14 -54°; C2-C3-O5-C6 -162°; C3-O5-C6-C7 78°; O5-C6-C7-C8 12° | 3.1 |
| 5 | C1-C2-C3-S4 -16°; C2-C3-S4-H14 -55°; C2-C3-O5-C6 -164°; C3-O5-C6-C7 177°; O5-C6-C7-C8 -4° | 5.8 |